Distorted molecules, computed positions (Å), displacements from the relaxed shape (Å), forces (kcal/mol/Å, ±0.2) and work on the way back, half of force times distance (kcal/mol). Atoms in the order of the SMILES, hydrogens last

NC[C@@H](CCO)Cc1ccc(C(F)(F)F)cc1:

atom x y z dx dy dz Fx Fy Fz work
N1 -2.022 -1.497 -1.507 0.000 0.000 0.000 -0.3 -4.2 -0.9 0.0
C2 -1.513 -1.116 -0.183 0.000 0.000 0.000 -11.3 -6.0 -14.5 0.0
C3 -1.511 0.401 0.006 0.000 0.000 0.000 -10.1 -32.7 -18.1 0.0
C4 -2.887 1.008 0.302 0.000 0.000 0.000 4.3 0.7 5.5 0.0
C5 -3.918 0.971 -0.819 0.000 0.000 0.000 1.4 -0.7 -0.6 0.0
O6 -4.484 -0.298 -1.042 0.000 0.000 0.000 -0.1 -0.4 -0.1 0.0
C7 -0.527 0.563 1.106 0.017 -0.214 -0.036 -19.2 175.0 14.9 19.2
C8 0.893 0.440 0.854 0.000 0.000 0.000 24.9 -36.8 -6.2 0.0
C9 1.563 -0.554 1.563 0.000 0.000 0.000 12.3 -1.0 -0.2 0.0
C10 2.886 -0.875 1.275 0.000 0.000 0.000 1.6 0.7 3.2 0.0
C11 3.551 -0.195 0.266 0.000 0.000 0.000 1.0 -0.5 0.0 0.0
C12 4.964 -0.541 -0.094 0.000 0.000 0.000 -0.5 -0.6 -0.5 0.0
F13 5.028 -1.218 -1.252 0.000 0.000 0.000 0.0 0.2 0.1 0.0
F14 5.719 0.554 -0.252 0.000 0.000 0.000 -0.1 0.1 0.0 0.0
F15 5.553 -1.300 0.834 0.000 0.000 0.000 0.1 0.0 0.2 0.0
C16 2.901 0.806 -0.452 0.000 0.000 0.000 -1.3 1.1 2.8 0.0
C17 1.584 1.119 -0.154 0.000 0.000 0.000 -3.4 2.6 -1.1 0.0
H18 -1.410 -1.128 -2.225 0.000 0.000 0.000 -0.2 -0.3 0.3 0.0
H19 -2.008 -2.504 -1.609 0.000 0.000 0.000 -0.4 0.1 -0.9 0.0
H20 -2.163 -1.569 0.569 0.000 0.000 0.000 0.1 0.4 0.1 0.0
H21 -0.502 -1.497 -0.017 0.000 0.000 0.000 0.2 -0.5 -0.8 0.0
H22 -1.128 0.852 -0.918 0.000 0.000 0.000 2.6 0.6 2.9 0.0
H23 -3.315 0.521 1.183 0.000 0.000 0.000 0.0 0.2 -0.2 0.0
H24 -2.732 2.059 0.566 0.000 0.000 0.000 0.9 0.2 0.3 0.0
H25 -3.468 1.369 -1.738 0.000 0.000 0.000 -0.1 0.0 -0.1 0.0
H26 -4.742 1.632 -0.553 0.000 0.000 0.000 0.5 0.0 0.2 0.0
H27 -3.759 -0.857 -1.375 0.000 0.000 0.000 -0.1 0.1 0.1 0.0
H28 -0.629 1.850 1.323 0.000 0.000 0.000 5.6 -68.4 -8.6 0.0
H29 -0.861 0.277 2.061 0.000 0.000 0.000 -7.3 -28.9 24.2 0.0
H30 1.046 -1.083 2.352 0.000 0.000 0.000 -0.3 -0.9 -1.4 0.0
H31 3.394 -1.647 1.834 0.000 0.000 0.000 0.1 0.2 -0.3 0.0
H32 3.429 1.342 -1.228 0.000 0.000 0.000 -0.4 0.2 0.0 0.0
H33 1.086 1.904 -0.708 0.000 0.000 0.000 -0.6 -0.4 -0.4 0.0

Sum of the work: 19.2 kcal/mol. Energy above the relaxed shape: 22.5 kcal/mol

CC(C)CC(=O)/N=C/CF:

atom x y z dx dy dz Fx Fy Fz work
C1 2.688 -0.438 -0.132 0.023 -0.021 0.032 12.7 29.1 -38.0 0.8
C2 1.757 0.731 0.230 0.026 0.016 -0.011 -35.5 -31.9 13.4 0.8
C3 2.262 1.478 1.451 -0.012 0.022 -0.006 8.3 0.1 -1.3 0.0
C4 0.312 0.160 0.514 -0.021 -0.030 -0.026 26.0 32.2 40.6 1.3
C5 -0.454 -0.283 -0.646 -0.031 0.014 0.020 19.4 -9.6 -43.7 0.8
O6 -0.042 -0.185 -1.792 -0.001 0.020 0.017 -11.9 -0.1 11.9 -0.1
N7 -1.654 -0.930 -0.333 0.000 -0.002 0.004 -40.9 13.1 -10.9 0.0
C8 -2.709 -0.477 -0.931 -0.023 0.019 0.006 39.1 -5.5 4.5 0.5
C9 -4.000 -1.151 -0.740 0.008 0.012 0.010 -16.2 -33.0 4.5 0.2
F10 -5.024 -0.243 -0.755 -0.014 -0.034 0.013 -7.7 11.5 0.6 0.1
H11 2.351 -0.979 -1.034 0.061 -0.030 0.001 -0.5 6.8 10.7 0.1
H12 3.687 -0.008 -0.399 0.030 0.023 0.003 -14.1 -12.2 8.7 0.3
H13 2.792 -1.144 0.667 0.018 -0.015 0.009 1.7 -5.6 13.5 -0.1
H14 1.608 1.440 -0.565 -0.045 0.027 0.030 8.3 1.9 -14.9 0.4
H15 3.282 1.847 1.219 0.008 0.008 -0.041 -13.8 0.2 8.4 0.2
H16 2.331 0.787 2.299 -0.007 0.001 -0.017 1.0 4.8 -0.5 0.0
H17 1.593 2.311 1.725 -0.043 0.015 -0.006 9.4 -6.3 -2.7 0.2
H18 -0.286 0.973 0.990 0.001 0.007 -0.012 5.3 -10.7 -3.8 0.0
H19 0.350 -0.641 1.269 -0.016 -0.014 0.003 -0.9 4.0 -5.8 0.0
H20 -2.667 0.347 -1.665 -0.015 0.000 -0.034 0.2 -4.9 9.6 0.2
H21 -4.193 -1.857 -1.576 -0.002 -0.001 -0.003 6.1 7.1 9.4 0.0
H22 -4.042 -1.716 0.215 -0.003 -0.019 0.019 4.3 9.0 -14.1 0.2

Sum of the work: 6.1 kcal/mol. Energy above the relaxed shape: 6.2 kcal/mol